## Computed bond lengths and angles (isolated molecules, atoms numbered as in the SMILES, hydrogens last)

### C1C[C@H]2CS[C@H]3CNCCS[C@H]3C[C@@H]2C1

bond: length (Å)
C1-C2: 1.530
C2-C3: 1.551
C3-C4: 1.521
C4-S5: 1.823
S5-C6: 1.817
C6-C7: 1.531
C7-N8: 1.450
N8-C9: 1.456
C9-C10: 1.522
C10-S11: 1.808
S11-C12: 1.822
C12-C13: 1.533
C13-C14: 1.523
C14-C15: 1.530
C15-C1: 1.523
C14-C3: 1.546
C12-C6: 1.537
C1-H16: 1.089
C1-H17: 1.092
C2-H18: 1.091
C2-H19: 1.090
C3-H20: 1.092
C4-H21: 1.090
C4-H22: 1.092
C6-H23: 1.093
C7-H24: 1.102
C7-H25: 1.089
N8-H26: 1.009
C9-H27: 1.099
C9-H28: 1.091
C10-H29: 1.091
C10-H30: 1.089
C12-H31: 1.094
C13-H32: 1.095
C13-H33: 1.094
C14-H34: 1.094
C15-H35: 1.095
C15-H36: 1.090

angle: value (degrees)
C2-C1-C15: 102.6
C1-C2-C3: 105.1
C2-C3-C4: 110.9
C2-C3-C14: 105.8
C4-C3-C14: 113.6
C3-C4-S5: 116.8
C4-S5-C6: 103.4
S5-C6-C7: 108.7
S5-C6-C12: 116.0
C7-C6-C12: 113.0
C6-C7-N8: 114.4
C7-N8-C9: 116.2
N8-C9-C10: 111.5
C9-C10-S11: 116.8

### C1C[C@H]2CS[C@H]3CNCCS[C@@H]3C[C@H]2C1

bond: length (Å)
C1-C2: 1.529
C2-C3: 1.550
C3-C4: 1.521
C4-S5: 1.822
S5-C6: 1.821
C6-C7: 1.554
C7-N8: 1.452
N8-C9: 1.451
C9-C10: 1.518
C10-S11: 1.804
S11-C12: 1.840
C12-C13: 1.529
C13-C14: 1.524
C14-C15: 1.530
C15-C1: 1.522
C14-C3: 1.558
C12-C6: 1.524
C1-H16: 1.092
C1-H17: 1.089
C2-H18: 1.089
C2-H19: 1.093
C3-H20: 1.091
C4-H21: 1.091
C4-H22: 1.090
C6-H23: 1.089
C7-H24: 1.098
C7-H25: 1.091
N8-H26: 1.009
C9-H27: 1.090
C9-H28: 1.101
C10-H29: 1.090
C10-H30: 1.090
C12-H31: 1.089
C13-H32: 1.094
C13-H33: 1.093
C14-H34: 1.093
C15-H35: 1.090
C15-H36: 1.095

angle: value (degrees)
C2-C1-C15: 102.5
C1-C2-C3: 105.8
C2-C3-C4: 109.6
C2-C3-C14: 105.3
C4-C3-C14: 114.2
C3-C4-S5: 116.2
C4-S5-C6: 105.5
S5-C6-C7: 103.3
S5-C6-C12: 113.2
C7-C6-C12: 113.3
C6-C7-N8: 113.4
C7-N8-C9: 115.1
N8-C9-C10: 110.5
C9-C10-S11: 114.2

### C1C[C@H]2CS[C@@H]3CNCCS[C@H]3C[C@H]2C1

bond: length (Å)
C1-C2: 1.523
C2-C3: 1.532
C3-C4: 1.515
C4-S5: 1.807
S5-C6: 1.819
C6-C7: 1.534
C7-N8: 1.460
N8-C9: 1.457
C9-C10: 1.518
C10-S11: 1.810
S11-C12: 1.832
C12-C13: 1.534
C13-C14: 1.532
C14-C15: 1.548
C15-C1: 1.526
C14-C3: 1.557
C12-C6: 1.528
C1-H16: 1.089
C1-H17: 1.092
C2-H18: 1.095
C2-H19: 1.090
C3-H20: 1.093
C4-H21: 1.091
C4-H22: 1.092
C6-H23: 1.094
C7-H24: 1.094
C7-H25: 1.091
N8-H26: 1.007
C9-H27: 1.092
C9-H28: 1.099
C10-H29: 1.090
C10-H30: 1.090
C12-H31: 1.091
C13-H32: 1.095
C13-H33: 1.092
C14-H34: 1.092
C15-H35: 1.093
C15-H36: 1.089

angle: value (degrees)
C2-C1-C15: 101.9
C1-C2-C3: 103.0
C2-C3-C4: 112.6
C2-C3-C14: 105.1
C4-C3-C14: 116.8
C3-C4-S5: 114.5
C4-S5-C6: 100.7
S5-C6-C7: 107.4
S5-C6-C12: 112.4
C7-C6-C12: 113.8
C6-C7-N8: 113.8
C7-N8-C9: 113.7
N8-C9-C10: 112.3
C9-C10-S11: 115.4

### CC(=O)OC/C=C/c1cccc(C2CC2)c1

bond: length (Å)
C1-C2: 1.499
C2=O3: 1.204
C2-O4: 1.348
O4-C5: 1.445
C5-C6: 1.491
C6=C7: 1.337
C7-C8: 1.467
C8:C9: 1.398
C9:C10: 1.387
C10:C11: 1.391
C11:C12: 1.395
C12-C13: 1.483
C13-C14: 1.509
C14-C15: 1.497
C12:C16: 1.394
C16:C8: 1.397
C15-C13: 1.508
C1-H17: 1.084
C1-H18: 1.088
C1-H19: 1.088
C5-H20: 1.087
C5-H21: 1.087
C6-H22: 1.084
C7-H23: 1.085
C9-H24: 1.081
C10-H25: 1.081
C11-H26: 1.082
C13-H27: 1.081
C14-H28: 1.080
C14-H29: 1.079
C15-H30: 1.079
C15-H31: 1.080
C16-H32: 1.084

angle: value (degrees)
C1-C2-O3: 125.5
C1-C2-O4: 110.7
O3-C2-O4: 123.8
C2-O4-C5: 115.2
O4-C5-C6: 110.6
C5-C6-C7: 122.2
C6-C7-C8: 126.6
C7-C8-C9: 123.1
C7-C8-C16: 118.4
C9-C8-C16: 118.5
C8-C9-C10: 120.0
C9-C10-C11: 120.7
C10-C11-C12: 120.4
C11-C12-C13: 122.3

### CC[C@@]1(/C=N/O)C[C@H](NN)C1

bond: length (Å)
C1-C2: 1.522
C2-C3: 1.530
C3-C4: 1.489
C4=N5: 1.272
N5-O6: 1.406
C3-C7: 1.548
C7-C8: 1.555
C8-N9: 1.443
N9-N10: 1.427
C8-C11: 1.537
C11-C3: 1.557
C1-H12: 1.090
C1-H13: 1.090
C1-H14: 1.089
C2-H15: 1.093
C2-H16: 1.094
C4-H17: 1.090
O6-H18: 0.959
C7-H19: 1.089
C7-H20: 1.090
C8-H21: 1.091
N9-H22: 1.012
N10-H23: 1.018
N10-H24: 1.011
C11-H25: 1.091
C11-H26: 1.088

angle: value (degrees)
C1-C2-C3: 113.6
C2-C3-C4: 110.2
C2-C3-C7: 113.1
C2-C3-C11: 111.1
C4-C3-C7: 117.6
C4-C3-C11: 114.8
C7-C3-C11: 88.6
C3-C4-N5: 121.3
C4-N5-O6: 110.5
C3-C7-C8: 88.4
C7-C8-N9: 120.4
C7-C8-C11: 89.1
N9-C8-C11: 115.4
C8-N9-N10: 113.4

### CC[C@@]1(/C=N/O)C[C@@H](NN)C1

bond: length (Å)
C1-C2: 1.522
C2-C3: 1.523
C3-C4: 1.494
C4=N5: 1.272
N5-O6: 1.406
C3-C7: 1.557
C7-C8: 1.535
C8-N9: 1.442
N9-N10: 1.428
C8-C11: 1.554
C11-C3: 1.548
C1-H12: 1.090
C1-H13: 1.089
C1-H14: 1.090
C2-H15: 1.094
C2-H16: 1.092
C4-H17: 1.090
O6-H18: 0.959
C7-H19: 1.092
C7-H20: 1.088
C8-H21: 1.090
N9-H22: 1.012
N10-H23: 1.017
N10-H24: 1.011
C11-H25: 1.093
C11-H26: 1.086

angle: value (degrees)
C1-C2-C3: 112.7
C2-C3-C4: 110.2
C2-C3-C7: 116.4
C2-C3-C11: 117.0
C4-C3-C7: 109.8
C4-C3-C11: 113.5
C7-C3-C11: 88.4
C3-C4-N5: 121.9
C4-N5-O6: 110.5
C3-C7-C8: 88.6
C7-C8-N9: 115.8
C7-C8-C11: 88.9
N9-C8-C11: 120.9
C8-N9-N10: 113.4